**Effects of one substituent (calculated, isolated molecules, 298.15 K, machine-learned potential, ±0.6 kcal/mol)**

**Bond dissociation enthalpy**

| substituent | molecule | product | bond dissociation enthalpy (kcal/mol) |
| --- | --- | --- | --- |
| vinyl | C=CCC(N)COC | C=C[CH]C(N)COC + [H] | 86.8 |
| methoxycarbonyl | COCC(N)CC(=O)OC | COCC(N)[CH]C(=O)OC + [H] | 95.3 |
| carbamoyl | COCC(N)CC(N)=O | COCC(N)[CH]C(N)=O + [H] | 96.2 |
| cyclopropyl | COCC(N)CC1CC1 | COCC(N)[CH]C1CC1 + [H] | 97.8 |
| benzyl | COCC(N)CCc1ccccc1 | COCC(N)[CH]Cc1ccccc1 + [H] | 100.1 |

**Imine formation with methylamine with CN**

| substituent | molecule | product | reaction enthalpy (kcal/mol) |
| --- | --- | --- | --- |
| peroxycarboxy | CS(=O)(=O)CC(=O)CC(=O)OO | CN=C(CC(=O)OO)CS(C)(=O)=O + O | -4.3 |
| methylsulfonyl | CS(=O)(=O)CC(=O)CS(C)(=O)=O | CN=C(CS(C)(=O)=O)CS(C)(=O)=O + O | -3.6 |
| chloro | CS(=O)(=O)CC(=O)CCl | CN=C(CCl)CS(C)(=O)=O + O | -3.3 |
| dimethylamino | CN(C)CC(=O)CS(C)(=O)=O | CN=C(CN(C)C)CS(C)(=O)=O + O | -2.2 |
| acetoxy | CC(=O)OCC(=O)CS(C)(=O)=O | CN=C(COC(C)=O)CS(C)(=O)=O + O | -2.1 |

**Proton affinity**

| substituent | molecule | product | proton affinity (kcal/mol) |
| --- | --- | --- | --- |
| ethynyl | C#Cc1ccno1 | C#Cc1cc[nH+]o1 | 202.5 |
| hydroxy | Oc1ccno1 | Oc1cc[nH+]o1 | 205.0 |
| isopropyl | CC(C)c1ccno1 | CC(C)c1cc[nH+]o1 | 210.0 |
| phenyl | c1ccc(-c2ccno2)cc1 | c1ccc(-c2cc[nH+]o2)cc1 | 211.1 |
| dimethylamino | CN(C)c1ccno1 | CN(C)c1cc[nH+]o1 | 220.8 |